A relaxed molecule, calculated positions (Å). Atoms in no particular order

25
C5H13O5PSi
C -1.477 2.806 -0.582
C -1.641 0.147 0.955
H -1.346 0.623 1.891
C 1.544 -0.265 -0.229
H -2.373 0.108 -2.265
O 0.288 -2.944 1.116
H -1.022 3.335 -1.420
Si -0.913 1.031 -0.510
C 0.990 1.096 -0.312
O 2.137 -2.392 2.794
O 2.815 -2.858 0.509
H -0.828 0.614 -2.950
H -0.941 -0.899 -2.051
H -1.221 3.339 0.334
H 1.403 1.598 -1.185
H 2.759 -2.498 -0.394
H -1.323 -0.896 0.991
O 1.564 -0.737 1.056
H -2.731 0.165 0.901
P 1.591 -2.339 1.325
O 1.904 -0.948 -1.161
H 1.462 -2.726 3.391
H 1.216 1.654 0.595
C -1.297 0.131 -2.091
H -2.560 2.857 -0.704

Bonds of each atom but hydrogen, with their lengths:
C1: H7 1.090, Si8 1.864, H14 1.090, H25 1.091
C2: H3 1.091, Si8 1.859, H17 1.091, H19 1.091
C4: C9 1.472, O18 1.369, O21 1.210
O6: P20 1.452
Si8: C1 1.864, C2 1.859, C9 1.914, C24 1.859
C9: C4 1.472, Si8 1.914, H15 1.088, H23 1.089
O10: P20 1.568, H22 0.961
O11: H16 0.974, P20 1.560
O18: C4 1.369, P20 1.625
P20: O6 1.452, O10 1.568, O11 1.560, O18 1.625
O21: C4 1.210
C24: H5 1.090, Si8 1.859, H12 1.091, H13 1.091

Double bonds: C4=O21, O6=P20

SMILES: C[Si](C)(C)CC(=O)OP(=O)(O)O

Atoms in the order of the SMILES: C24, Si8, C1, C2, C9, C4, O21, O18, P20, O6, O11, O10